Calculated conformers (isolated molecules, atoms numbered as in the SMILES, hydrogens last, ±0.4 kJ/mol)

**C=C/C=C(/C(=O)P(C)C)[C@@H]1CO1**

conformer	shape	ΔE (kJ/mol)
1	C1-C2-C3-C4 178°; C3-C4-C5-O6 164°; C4-C5-P7-C8 -171°; C3-C4-C10-C11 98°	0.0
2	C1-C2-C3-C4 179°; C3-C4-C5-O6 -151°; C4-C5-P7-C8 67°; C3-C4-C10-C11 -53°	6.4
3	C1-C2-C3-C4 -179°; C3-C4-C5-O6 19°; C4-C5-P7-C8 72°; C3-C4-C10-C11 72°	10.9
4	C1-C2-C3-C4 180°; C3-C4-C5-O6 8°; C4-C5-P7-C8 166°; C3-C4-C10-C11 -53°	11.3

**CC(=O)COC(=O)CP(C)(C)=O**

conformer	shape	ΔE (kJ/mol)
1	C1-C2-C4-O5 -170°; C2-C4-O5-C6 70°; C4-O5-C6-O7 5°; O5-C6-C8-P9 88°; C6-C8-P9-C10 47°	0.0
2	C1-C2-C4-O5 23°; C2-C4-O5-C6 77°; C4-O5-C6-O7 0°; O5-C6-C8-P9 110°; C6-C8-P9-C10 -174°	8.0
3	C1-C2-C4-O5 -172°; C2-C4-O5-C6 72°; C4-O5-C6-O7 3°; O5-C6-C8-P9 -107°; C6-C8-P9-C10 178°	12.1

**CC(=O)COC(=O)OCOc1ccccc1**

conformer	shape	ΔE (kJ/mol)
1	C1-C2-C4-O5 -172°; C2-C4-O5-C6 71°; C4-O5-C6-O7 7°; O5-C6-O8-C9 -175°; C6-O8-C9-O10 81°	0.0
2	C1-C2-C4-O5 -6°; C2-C4-O5-C6 85°; C4-O5-C6-O7 -1°; O5-C6-O8-C9 -173°; C6-O8-C9-O10 81°	1.5
3	C1-C2-C4-O5 173°; C2-C4-O5-C6 -68°; C4-O5-C6-O7 -8°; O5-C6-O8-C9 -174°; C6-O8-C9-O10 142°	2.1
4	C1-C2-C4-O5 -173°; C2-C4-O5-C6 72°; C4-O5-C6-O7 6°; O5-C6-O8-C9 177°; C6-O8-C9-O10 -83°	2.5
5	C1-C2-C4-O5 -178°; C2-C4-O5-C6 71°; C4-O5-C6-O7 8°; O5-C6-O8-C9 179°; C6-O8-C9-O10 179°	6.5

**COC(=O)c1cccc(OCCl)c1**

conformer	shape	ΔE (kJ/mol)
1	C1-O2-C3-O4 0°; O2-C3-C5-C6 3°; C8-C9-O10-C11 176°; C9-O10-C11-Cl12 77°	0.0
2	C1-O2-C3-O4 0°; O2-C3-C5-C6 180°; C8-C9-O10-C11 173°; C9-O10-C11-Cl12 78°	0.3
3	C1-O2-C3-O4 0°; O2-C3-C5-C6 -179°; C8-C9-O10-C11 -10°; C9-O10-C11-Cl12 80°	1.4
4	C1-O2-C3-O4 0°; O2-C3-C5-C6 0°; C8-C9-O10-C11 -9°; C9-O10-C11-Cl12 79°	1.7

**CC(=O)CCN(C)C(=O)CC(F)F**

conformer	shape	ΔE (kJ/mol)
1	C1-C2-C4-C5 169°; C2-C4-C5-N6 -66°; C4-C5-N6-C7 106°; C5-N6-C8-O9 -2°; N6-C8-C10-C11 -158°	0.0
2	C1-C2-C4-C5 167°; C2-C4-C5-N6 -66°; C4-C5-N6-C7 117°; C5-N6-C8-O9 2°; N6-C8-C10-C11 -164°	0.1
3	C1-C2-C4-C5 91°; C2-C4-C5-N6 52°; C4-C5-N6-C7 67°; C5-N6-C8-O9 -10°; N6-C8-C10-C11 165°	0.9
4	C1-C2-C4-C5 179°; C2-C4-C5-N6 179°; C4-C5-N6-C7 -90°; C5-N6-C8-O9 -176°; N6-C8-C10-C11 -127°	6.8
5	C1-C2-C4-C5 -172°; C2-C4-C5-N6 -177°; C4-C5-N6-C7 94°; C5-N6-C8-O9 -4°; N6-C8-C10-C11 -169°	8.2

**NCCO[C@@H]1CCCCO1**

conformer	shape	ΔE (kJ/mol)
1	H11-N1-C2-C3 61°; N1-C2-C3-O4 -64°; C2-C3-O4-C5 172°; C3-O4-C5-C6 -173°; O4 on C5 equatorial	0.0
2	H11-N1-C2-C3 -54°; N1-C2-C3-O4 63°; C2-C3-O4-C5 -177°; C3-O4-C5-C6 -171°; O4 on C5 equatorial	1.2
3	H11-N1-C2-C3 -54°; N1-C2-C3-O4 62°; C2-C3-O4-C5 178°; C3-O4-C5-C6 -173°; O4 on C5 equatorial	1.2
4	H11-N1-C2-C3 170°; N1-C2-C3-O4 83°; C2-C3-O4-C5 -78°; C3-O4-C5-C6 -153°; O4 on C5 axial; hydrogen bond N1-H···O10 2.07 Å	1.4
5	H11-N1-C2-C3 172°; N1-C2-C3-O4 177°; C2-C3-O4-C5 179°; C3-O4-C5-C6 -174°; O4 on C5 axial	1.6